Bond dissociation enthalpies of C#Cc1ccc2cccc(OC(C)=O)c2c1 (computed, gas phase, 298.15 K, machine-learned potential, ±3 kJ/mol):

bond: radicals formed, bond dissociation enthalpy (kJ/mol)
- C-O: C#Cc1ccc2cccc([O])c2c1 + C[C]=O, 292
- C-C: C#Cc1ccc2cccc(O[C]=O)c2c1 + [CH3], 393
- C-H: C#Cc1ccc2cccc(OC([CH2])=O)c2c1 + [H], 412
- C-O: C#Cc1ccc2ccc[c]c2c1 + CC([O])=O, 419
- C-H: C#Cc1ccc2c[c]cc(OC(C)=O)c2c1 + [H], 473
- C-H: C#Cc1c[c]c2cccc(OC(C)=O)c2c1 + [H], 475
- C-H: C#Cc1ccc2[c]ccc(OC(C)=O)c2c1 + [H], 476
- C-H: C#Cc1[c]cc2cccc(OC(C)=O)c2c1 + [H], 478
- C-H: C#Cc1[c]c2c(OC(C)=O)cccc2cc1 + [H], 479
- C-H: C#Cc1ccc2cc[c]c(OC(C)=O)c2c1 + [H], 481
- C-H: [C]#Cc1ccc2cccc(OC(C)=O)c2c1 + [H], 545
- C-C: [C]#C + CC(=O)Oc1cccc2cc[c]cc12, 586